## Computed reaction enthalpies from bond strengths (isolated molecules, 298.15 K, bond dissociation enthalpies in kJ/mol, ±2 kJ/mol)

CC(CCC(=O)O)[N+](=O)[O-] + Cl -> O=C(O)CCl + CC(C)[N+](=O)[O-]: ΔH 52.0 kJ/mol
  broken: C-C in CC(CCC(=O)O)[N+](=O)[O-] 369.9, Cl-H in Cl 431.1
  formed: C-Cl in O=C(O)CCl 317.5, C-H in CC(C)[N+](=O)[O-] 431.5

CC(CCC(C)(C)C)C(=O)O + OO -> CC(C)(C)CO + CC(CO)C(=O)O: ΔH -216.6 kJ/mol
  broken: C-C in CC(CCC(C)(C)C)C(=O)O 375.4, O-O in OO 209.5
  formed: C-O in CC(C)(C)CO 397.2, C-O in CC(CO)C(=O)O 404.3